Bond dissociation enthalpies of O=Cc1nnc2ncc(C(=O)OB(O)O)c(S)c2n1, calculated (gas phase, 298.15 K, some bonds left out, from a machine-learned potential, ±0.7 kcal/mol)

| bond | radicals formed | bond dissociation enthalpy (kcal/mol) |
| --- | --- | --- |
| C-C | formyl radical, [CH]=O + O=C(OB(O)O)c1cnc2nn[c]nc2c1S | 92.0 |
| C-C | O=Cc1nnc2nc[c]c(S)c2n1 + O=[C]OB(O)O | 103.6 |
| C-O | O=[C]c1cnc2nnc(C=O)nc2c1S + [O]B(O)O | 104.7 |
| B-O | [O]C(=O)c1cnc2nnc(C=O)nc2c1S + O[B]O | 134.4 |
| B-O | O=Cc1nnc2ncc(C(=O)O[B]O)c(S)c2n1 + hydroxyl radical, [OH] | 151.9 |
| C-S | O=Cc1nnc2ncc(C(=O)OB(O)O)[c]c2n1 + sulfanyl radical, [SH] | 92.6 |
| C-H | O=Cc1nnc2n[c]c(C(=O)OB(O)O)c(S)c2n1 + hydrogen atom, [H] | 108.5 |
| O-H | [O]B(O)OC(=O)c1cnc2nnc(C=O)nc2c1S + hydrogen atom, [H] | 120.1 |
| S-H | O=Cc1nnc2ncc(C(=O)OB(O)O)c([S])c2n1 + hydrogen atom, [H] | 88.1 |